Vibrations (computed, gas phase, harmonic):

C=C(C)C[C@](O)(C#N)C(F)F, C7H9F2NO:

Harmonic vibrations (cm^-1): 40, 83, 108, 126, 153, 186, 187, 214, 273, 350, 394, 416, 431, 444, 466, 503, 583, 612, 675, 712, 792, 865, 924, 937, 1003, 1021, 1065, 1083, 1101, 1147, 1163, 1181, 1262, 1322, 1348, 1382, 1405, 1423, 1434, 1453, 1485, 1494, 1506, 1693, 2287, 3040, 3072, 3108, 3121, 3133, 3137, 3140, 3232, 3732
Zero-point energy: 96.4 kcal/mol
Entropy at 298.15 K (vibrations below 60 cm^-1 counted as 60): 442.5 J/(mol K)
Rotational constants (GHz): 1.505, 0.862, 0.702

NC(=O)Nc1ccncc1CSc1nccs1, C10H10N4OS2:

Harmonic vibrations (cm^-1): 21, 32, 64, 78, 84, 106, 131, 189, 195, 230, 253, 298, 329, 369, 421, 431, 451, 466, 480, 509, 563, 580, 615, 618, 661, 686, 694, 710, 730, 772, 777, 778, 834, 870, 874, 886, 895, 904, 950, 1005, 1025, 1060, 1080, 1082, 1121, 1155, 1183, 1213, 1224, 1261, 1288, 1335, 1341, 1345, 1354, 1416, 1450, 1480, 1521, 1528, 1576, 1625, 1644, 1664, 1795, 3072, 3133, 3146, 3177, 3228, 3261, 3267, 3492, 3582, 3714
Zero-point energy: 124.9 kcal/mol
Entropy at 298.15 K (vibrations below 60 cm^-1 counted as 60): 526.4 J/(mol K)
Rotational constants (GHz): 0.646, 0.266, 0.198

C[Si](C)(C)[C@@H]1CC[C@@H](C=O)CC1, C10H20OSi:

Harmonic vibrations (cm^-1): 27, 49, 83, 103, 141, 147, 160, 160, 181, 191, 200, 219, 233, 265, 293, 309, 380, 427, 452, 466, 624, 675, 687, 695, 699, 717, 762, 773, 792, 800, 859, 860, 863, 897, 908, 939, 957, 995, 1043, 1064, 1074, 1112, 1117, 1171, 1214, 1244, 1266, 1286, 1287, 1294, 1303, 1306, 1324, 1339, 1370, 1373, 1385, 1404, 1426, 1459, 1460, 1461, 1471, 1472, 1478, 1484, 1489, 1494, 1502, 1777, 2899, 2970, 2981, 3005, 3009, 3018, 3026, 3026, 3027, 3038, 3064, 3068, 3070, 3090, 3107, 3107, 3109, 3110, 3111, 3112
Zero-point energy: 175.7 kcal/mol
Entropy at 298.15 K (vibrations below 60 cm^-1 counted as 60): 515.3 J/(mol K)
Rotational constants (GHz): 1.769, 0.377, 0.353